Computed conformers of CC(C)COC(=O)[C@@H]1NOC[C@@H]1Cl (gas phase, atoms numbered as in the SMILES, hydrogens last, machine-learned potential, ±0.4 kJ/mol):

conformer: shape | ΔE (kJ/mol)
1: C1-C2-C4-O5 61°; C2-C4-O5-C6 85°; C4-O5-C6-O7 2°; O5-C6-C8-N9 -152° | 0.0
2: C1-C2-C4-O5 -63°; C2-C4-O5-C6 169°; C4-O5-C6-O7 5°; O5-C6-C8-N9 -156° | 0.7
3: C1-C2-C4-O5 61°; C2-C4-O5-C6 175°; C4-O5-C6-O7 4°; O5-C6-C8-N9 -155° | 1.7
4: C1-C2-C4-O5 -60°; C2-C4-O5-C6 -86°; C4-O5-C6-O7 3°; O5-C6-C8-N9 -155° | 2.0
5: C1-C2-C4-O5 -65°; C2-C4-O5-C6 168°; C4-O5-C6-O7 4°; O5-C6-C8-N9 -157° | 2.1